Calculated enthalpies of homolysis (gas phase, 298.15 K, machine-learned potential, ±2 kJ/mol):

**C[Si](C)(C)C=CC(O)c1ccc(F)cc1**

bond,radicals formed,enthalpy of homolysis (kJ/mol)
C-Si,[CH3] + C[Si](C)C=CC(O)c1ccc(F)cc1,384.6
C-Si,C[Si](C)C + [CH]=CC(O)c1ccc(F)cc1,429.9
C-C,[CH]=C[Si](C)(C)C + O[CH]c1ccc(F)cc1,347.8
C-O,C[Si](C)(C)C=C[CH]c1ccc(F)cc1 + [OH],319.3
C-C,C[Si](C)(C)C=C[CH]O + Fc1cc[c]cc1,354.3
C-F,C[Si](C)(C)C=CC(O)c1cc[c]cc1 + [F],530.2
C-H,[CH2][Si](C)(C)C=CC(O)c1ccc(F)cc1 + [H],425.0
C-H,C[Si](C)(C)[C]=CC(O)c1ccc(F)cc1 + [H],428.7
C-H,C[Si](C)(C)C=[C]C(O)c1ccc(F)cc1 + [H],449.9
C-H,C[Si](C)(C)C=C[C](O)c1ccc(F)cc1 + [H],301.5
O-H,C[Si](C)(C)C=CC([O])c1ccc(F)cc1 + [H],445.9
C-H,C[Si](C)(C)C=CC(O)c1[c]cc(F)cc1 + [H],473.0
C-H,C[Si](C)(C)C=CC(O)c1c[c]c(F)cc1 + [H],480.6

**CN(C)CC=Cc1cccc(S)c1**

bond,radicals formed,enthalpy of homolysis (kJ/mol)
C-N,[CH3] + C[N]CC=Cc1cccc(S)c1,332.8
C-N,C[N]C + [CH2]C=Cc1cccc(S)c1,254.7
C-C,[CH2]N(C)C + [CH]=Cc1cccc(S)c1,389.8
C-C,[CH]=CCN(C)C + Sc1c[c]ccc1,489.2
C-S,CN(C)CC=Cc1c[c]ccc1 + [SH],366.3
C-H,[CH2]N(C)CC=Cc1cccc(S)c1 + [H],387.5
C-H,CN(C)[CH]C=Cc1cccc(S)c1 + [H],310.0
C-H,CN(C)C[C]=Cc1cccc(S)c1 + [H],456.7
C-H,CN(C)CC=[C]c1cccc(S)c1 + [H],436.2
C-H,CN(C)CC=Cc1[c]ccc(S)c1 + [H],471.9
C-H,CN(C)CC=Cc1c[c]cc(S)c1 + [H],470.5
C-H,CN(C)CC=Cc1cc[c]c(S)c1 + [H],473.3
S-H,CN(C)CC=Cc1cccc([S])c1 + [H],335.8
C-H,CN(C)CC=Cc1[c]c(S)ccc1 + [H],471.8

**OCc1ccc2ccc(O)cc2n1**

bond,radicals formed,enthalpy of homolysis (kJ/mol)
C-O,[OH] + [CH2]c1ccc2ccc(O)cc2n1,356.0
C-C,[CH2]O + Oc1ccc2cc[c]nc2c1,408.1
C-O,OCc1ccc2cc[c]cc2n1 + [OH],470.6
O-H,[O]Cc1ccc2ccc(O)cc2n1 + [H],448.8
C-H,O[CH]c1ccc2ccc(O)cc2n1 + [H],330.8
C-H,OCc1[c]cc2ccc(O)cc2n1 + [H],475.9
C-H,OCc1c[c]c2ccc(O)cc2n1 + [H],471.2
C-H,OCc1ccc2[c]cc(O)cc2n1 + [H],473.7
C-H,OCc1ccc2c[c]c(O)cc2n1 + [H],478.8
O-H,[O]c1ccc2ccc(CO)nc2c1 + [H],369.8
C-H,OCc1ccc2ccc(O)[c]c2n1 + [H],484.7

**CN(C)c1cccc(C=O)c1**

bond,radicals formed,enthalpy of homolysis (kJ/mol)
C-N,[CH3] + C[N]c1cccc(C=O)c1,297.0
C-N,C[N]C + O=Cc1c[c]ccc1,399.7
C-C,CN(C)c1c[c]ccc1 + [CH]=O,416.6
C-H,[CH2]N(C)c1cccc(C=O)c1 + [H],379.5
C-H,CN(C)c1[c]ccc(C=O)c1 + [H],465.4
C-H,CN(C)c1c[c]cc(C=O)c1 + [H],470.7
C-H,CN(C)c1cc[c]c(C=O)c1 + [H],479.1
C-H,CN(C)c1cccc([C]=O)c1 + [H],381.0
C-H,CN(C)c1[c]c(C=O)ccc1 + [H],471.2

**FC(F)(F)N1CCC(C2CC2)CC1**

bond,radicals formed,enthalpy of homolysis (kJ/mol)
C-F,[F] + F[C](F)N1CCC(C2CC2)CC1,517.1
C-N,F[C](F)F + C1CC(C2CC2)CC[N]1,402.4
C-C,FC(F)(F)N1CC[CH]CC1 + [CH]1CC1,407.1
C-H,FC(F)(F)N1[CH]CC(C2CC2)CC1 + [H],396.6
C-H,FC(F)(F)N1C[CH]C(C2CC2)CC1 + [H],421.6
C-H,FC(F)(F)N1CC[C](C2CC2)CC1 + [H],397.9
C-H,FC(F)(F)N1CCC([C]2CC2)CC1 + [H],440.0
C-H,FC(F)(F)N1CCC(C2[CH]C2)CC1 + [H],449.2

**CC(C)(C)C(CC(N)=O)=NO**

bond,radicals formed,enthalpy of homolysis (kJ/mol)
C-C,[CH3] + C[C](C)C(CC(N)=O)=NO,330.9
C-C,C[C](C)C + NC(=O)C[C]=NO,395.2
C-C,CC(C)(C)[C]=NO + [CH2]C(N)=O,392.9
C-C,[CH2]C(=NO)C(C)(C)C + N[C]=O,325.8
C-N,CC(C)(C)C(C[C]=O)=NO + [NH2],422.8
N-O,CC(C)(C)C(=[N])CC(N)=O + [OH],261.9
C-H,[CH2]C(C)(C)C(CC(N)=O)=NO + [H],429.9
C-H,CC(C)(C)C([CH]C(N)=O)=NO + [H],398.9
N-H,CC(C)(C)C(CC([NH])=O)=NO + [H],477.8
O-H,CC(C)(C)C(CC(N)=O)=N[O] + [H],354.8

**C[Si](C)(C)C1CCC(N)C1=O**

bond,radicals formed,enthalpy of homolysis (kJ/mol)
C-Si,[CH3] + C[Si](C)C1CCC(N)C1=O,387.1
C-Si,C[Si](C)C + NC1CC[CH]C1=O,351.7
C-N,C[Si](C)(C)C1CC[CH]C1=O + [NH2],332.9
C-H,[CH2][Si](C)(C)C1CCC(N)C1=O + [H],423.7
C-H,C[Si](C)(C)[C]1CCC(N)C1=O + [H],374.9
C-H,C[Si](C)(C)C1[CH]CC(N)C1=O + [H],403.6
C-H,C[Si](C)(C)C1C[CH]C(N)C1=O + [H],414.1
C-H,C[Si](C)(C)C1CC[C](N)C1=O + [H],316.8
N-H,C[Si](C)(C)C1CCC([NH])C1=O + [H],417.9

**C=CCC=CCCc1ccccc1**

bond,radicals formed,enthalpy of homolysis (kJ/mol)
C-C,[CH]=C + [CH2]C=CCCc1ccccc1,363.5
C-C,[CH2]C=C + [CH]=CCCc1ccccc1,365.8
C-C,[CH]=CCC=C + [CH2]Cc1ccccc1,429.7
C-C,[CH2]C=CCC=C + [CH2]c1ccccc1,267.9
C-C,[CH2]CC=CCC=C + [c]1ccccc1,435.8
C-H,[CH]=CCC=CCCc1ccccc1 + [H],468.6
C-H,C=[C]CC=CCCc1ccccc1 + [H],450.9
C-H,C=C[CH]C=CCCc1ccccc1 + [H],319.3
C-H,C=CC[C]=CCCc1ccccc1 + [H],455.5
C-H,C=CCC=[C]CCc1ccccc1 + [H],453.0
C-H,C=CCC=C[CH]Cc1ccccc1 + [H],361.3
C-H,C=CCC=CC[CH]c1ccccc1 + [H],374.1
C-H,C=CCC=CCCc1[c]cccc1 + [H],469.6
C-H,C=CCC=CCCc1c[c]ccc1 + [H],470.4
C-H,C=CCC=CCCc1cc[c]cc1 + [H],472.3